## Calculated proton affinities (isolated molecules, 298.15 K, ±0.02 eV)

### CC(C)C1CCCCO1

{"ion_formed": "CC(C)C1CCCC[OH+]1", "atom": "O", "proton_affinity_ev": 8.831}

### [O-][N+]#COC(F)(F)F

{"ion_formed": "[O-][N+]#C[OH+]C(F)(F)F", "atom": "O", "proton_affinity_ev": 5.995}

### C=COCC=CCCl

{"ion_formed": "C=C[OH+]CC=CCCl", "atom": "O", "proton_affinity_ev": 8.350}

### COc1cc(CO)no1

{"ion_formed": "COc1cc(CO)[nH+]o1", "atom": "N", "proton_affinity_ev": 9.407}
{"ion_formed": "COc1cc(C[OH2+])no1", "atom": "O", "proton_affinity_ev": 8.398}
{"ion_formed": "C[OH+]c1cc(CO)no1", "atom": "O", "proton_affinity_ev": 7.382}

### CC(=O)COC=CC#N

{"ion_formed": "CC(=O)COC=CC#[NH+]", "atom": "N", "proton_affinity_ev": 8.751}
{"ion_formed": "CC(=[OH+])COC=CC#N", "atom": "O", "proton_affinity_ev": 8.470}

### NC(=S)CCCl

{"ion_formed": "NC(=[SH+])CCCl", "atom": "S", "proton_affinity_ev": 9.114}

### CC(=O)CC(O)Cl

{"ion_formed": "CC(=[OH+])CC(O)Cl", "atom": "O", "proton_affinity_ev": 8.672}

### O=C(CCO)NCBr

{"ion_formed": "OCCC(=[OH+])NCBr", "atom": "O", "proton_affinity_ev": 9.260}

### O=C(O)CC1COO1

{"ion_formed": "OC(=[OH+])CC1COO1", "atom": "O", "proton_affinity_ev": 8.508}

### C#CC1CCC(S)C1

{"ion_formed": "C#CC1CCC([SH2+])C1", "atom": "S", "proton_affinity_ev": 8.600}